# Conformers (calculated, isolated molecules, atoms numbered as in the SMILES, hydrogens last, ±0.004 eV)

## COc1cccnc1-c1ccco1

| conformer | shape | ΔE (eV) |
| --- | --- | --- |
| 1 | C1-O2-C3-C4 3°; N7-C8-C9-C10 179° | 0.000 |
| 2 | C1-O2-C3-C4 0°; N7-C8-C9-C10 0° | 0.041 |
| 3 | C1-O2-C3-C4 92°; N7-C8-C9-C10 164° | 0.100 |
| 4 | C1-O2-C3-C4 95°; N7-C8-C9-C10 0° | 0.105 |

## COC(=O)[C@H]1C(=O)N[C@@H]1CN

| conformer | shape | ΔE (eV) |
| --- | --- | --- |
| 1 | C1-O2-C3-O4 3°; O2-C3-C5-C6 96°; N8-C9-C10-N11 65°; C9-C10-N11-H20 -170° | 0.000 |
| 2 | C1-O2-C3-O4 3°; O2-C3-C5-C6 101°; N8-C9-C10-N11 66°; C9-C10-N11-H20 -62° | 0.037 |
| 3 | C1-O2-C3-O4 3°; O2-C3-C5-C6 103°; N8-C9-C10-N11 -51°; C9-C10-N11-H20 50° | 0.038 |
| 4 | C1-O2-C3-O4 3°; O2-C3-C5-C6 102°; N8-C9-C10-N11 -173°; C9-C10-N11-H20 60° | 0.040 |
| 5 | C1-O2-C3-O4 -2°; O2-C3-C5-C6 -53°; N8-C9-C10-N11 65°; C9-C10-N11-H20 -167° | 0.046 |

## CN[C@H]1NCN[C@H](O)[C@H]1C(=O)OC

| conformer | shape | ΔE (eV) |
| --- | --- | --- |
| 1 | C1-N2-C3-N4 72°; N6-C7-O8-H24 -50°; C7-C9-C10-O11 70°; C9-C10-O12-C13 178°; N2 on C3 axial; O8 on C7 equatorial; C10 on C9 equatorial; hydrogen bond N2-H···O11 2.08 Å | 0.000 |
| 2 | C1-N2-C3-N4 73°; N6-C7-O8-H24 -48°; C7-C9-C10-O11 -137°; C9-C10-O12-C13 -179°; N2 on C3 axial; O8 on C7 equatorial; C10 on C9 equatorial | 0.057 |
| 3 | C1-N2-C3-N4 52°; N6-C7-O8-H24 60°; C7-C9-C10-O11 20°; C9-C10-O12-C13 -176°; N2 on C3 axial; O8 on C7 equatorial; C10 on C9 equatorial | 0.059 |
| 4 | C1-N2-C3-N4 56°; N6-C7-O8-H24 55°; C7-C9-C10-O11 -157°; C9-C10-O12-C13 176°; N2 on C3 axial; O8 on C7 equatorial; C10 on C9 equatorial | 0.080 |
| 5 | C1-N2-C3-N4 153°; N6-C7-O8-H24 56°; C7-C9-C10-O11 -158°; C9-C10-O12-C13 -179°; N2 on C3 axial; O8 on C7 equatorial; C10 on C9 equatorial | 0.138 |

## CN[C@H]1NCN[C@@H](O)[C@H]1C(=O)OC

| conformer | shape | ΔE (eV) |
| --- | --- | --- |
| 1 | C1-N2-C3-N4 61°; N6-C7-O8-H24 177°; C7-C9-C10-O11 -167°; C9-C10-O12-C13 177°; N2 on C3 axial; O8 on C7 axial; C10 on C9 equatorial; hydrogen bond N2-H···O8 2.22 Å | 0.000 |
| 2 | C1-N2-C3-N4 159°; N6-C7-O8-H24 78°; C7-C9-C10-O11 161°; C9-C10-O12-C13 -176°; N2 on C3 axial; O8 on C7 axial; C10 on C9 equatorial; hydrogen bond O8-H···N2 1.91 Å | 0.046 |
| 3 | C1-N2-C3-N4 58°; N6-C7-O8-H24 -53°; C7-C9-C10-O11 -13°; C9-C10-O12-C13 180°; N2 on C3 axial; O8 on C7 axial; C10 on C9 equatorial; hydrogen bond N2-H···O8 2.10 Å | 0.130 |
| 4 | C1-N2-C3-N4 68°; N6-C7-O8-H24 72°; C7-C9-C10-O11 -35°; C9-C10-O12-C13 180°; N2 on C3 equatorial; O8 on C7 equatorial; C10 on C9 axial; hydrogen bond O8-H···O11 1.89 Å | 0.140 |
| 5 | C1-N2-C3-N4 164°; N6-C7-O8-H24 -42°; C7-C9-C10-O11 42°; C9-C10-O12-C13 -178°; N2 on C3 equatorial; O8 on C7 equatorial; C10 on C9 axial; hydrogen bond N6-H···O11 2.18 Å | 0.183 |

## C[C@H](Cc1ccncc1)OC(=O)Cc1cccs1

| conformer | shape | ΔE (eV) |
| --- | --- | --- |
| 1 | C1-C2-C3-C4 -55°; C2-C3-C4-C5 -85°; C1-C2-O10-C11 -156°; C2-O10-C11-O12 1°; O10-C11-C13-C14 76° | 0.000 |
| 2 | C1-C2-C3-C4 -54°; C2-C3-C4-C5 -75°; C1-C2-O10-C11 -80°; C2-O10-C11-O12 -1°; O10-C11-C13-C14 -14° | 0.041 |
| 3 | C1-C2-C3-C4 70°; C2-C3-C4-C5 76°; C1-C2-O10-C11 -155°; C2-O10-C11-O12 -4°; O10-C11-C13-C14 -80° | 0.069 |
| 4 | C1-C2-C3-C4 71°; C2-C3-C4-C5 -105°; C1-C2-O10-C11 -155°; C2-O10-C11-O12 -2°; O10-C11-C13-C14 -76° | 0.082 |
| 5 | C1-C2-C3-C4 70°; C2-C3-C4-C5 -106°; C1-C2-O10-C11 -157°; C2-O10-C11-O12 1°; O10-C11-C13-C14 -180° | 0.096 |

## O=C(CCSc1nnco1)[C@H]1CCCC[C@H]2CSC[C@H]21

| conformer | shape | ΔE (eV) |
| --- | --- | --- |
| 1 | O1-C2-C3-C4 -37°; C2-C3-C4-S5 -62°; C3-C4-S5-C6 -75°; C4-S5-C6-N7 0°; O1-C2-C11-C12 -125° | 0.000 |
| 2 | O1-C2-C3-C4 -32°; C2-C3-C4-S5 -64°; C3-C4-S5-C6 -77°; C4-S5-C6-N7 2°; O1-C2-C11-C12 -126° | 0.000 |
| 3 | O1-C2-C3-C4 56°; C2-C3-C4-S5 55°; C3-C4-S5-C6 71°; C4-S5-C6-N7 0°; O1-C2-C11-C12 -20° | 0.003 |
| 4 | O1-C2-C3-C4 -39°; C2-C3-C4-S5 -77°; C3-C4-S5-C6 70°; C4-S5-C6-N7 -110°; O1-C2-C11-C12 -124° | 0.003 |
| 5 | O1-C2-C3-C4 -34°; C2-C3-C4-S5 -69°; C3-C4-S5-C6 -65°; C4-S5-C6-N7 124°; O1-C2-C11-C12 -35° | 0.010 |